Computed reaction enthalpies from bond strengths (isolated molecules, 298.15 K, bond dissociation enthalpies in kJ/mol, machine-learned potential, ±2 kJ/mol)

C=CN1CCN(OC)CC1 + hydrogen ([H][H]) -> CON1CCNCC1 + ethylene (C=C); broken N-C in C=CN1CCN(OC)CC1 404, H-H in hydrogen ([H][H]) 435; formed N-H in CON1CCNCC1 397, C-H in ethylene (C=C) 462; ΔH 839 - 859 = -20 kJ/mol